Calculated positions (Å), relaxed molecules. Atoms in no particular order

atom x y z
H1 5.042 -1.258 0.731
H2 -1.560 -1.155 -1.950
C3 4.724 -0.270 0.402
C4 0.306 1.106 1.051
C5 -2.465 -0.115 1.211
H6 -2.308 -1.066 1.721
H7 0.578 -1.284 -1.386
C8 -0.130 -0.136 0.306
H9 -3.007 1.270 -1.089
H10 -2.207 0.683 1.906
H11 -1.790 2.132 -0.159
C12 -1.956 1.265 -0.797
C13 2.208 -0.331 -0.480
H14 5.397 0.059 -0.386
C15 3.345 -0.303 -0.077
C16 -2.019 -1.221 -0.963
C17 -1.635 -0.043 -0.069
H18 0.674 1.934 0.417
H19 -1.362 1.386 -1.703
H20 4.820 0.416 1.242
H21 -3.526 -0.031 0.970
C22 0.805 -0.339 -0.896
H23 -1.726 -2.170 -0.510
H24 0.644 0.450 -1.634
H25 -0.009 -0.976 0.993
O26 0.256 1.235 2.250
H27 -3.101 -1.236 -1.104

Bonds of each atom but hydrogen, with their lengths:
C3: H1 1.089, H14 1.087, C15 1.460, H20 1.089
C4: C8 1.513, H18 1.106, O26 1.207
C5: H6 1.090, H10 1.089, C17 1.527, H21 1.091
C8: C4 1.513, C17 1.554, C22 1.536, H25 1.092
C12: H9 1.091, H11 1.089, C17 1.531, H19 1.090
C13: C15 1.207, C22 1.463
C15: C3 1.460, C13 1.207
C16: H2 1.091, C17 1.528, H23 1.092, H27 1.091
C17: C5 1.527, C8 1.554, C12 1.531, C16 1.528
C22: H7 1.088, C8 1.536, C13 1.463, H24 1.092
O26: C4 1.207

Double bond: C4=O26
Triple bond: C13#C15

C8 [C@@H]: H25, C4, C17 clockwise seen from C22

SMILES: CC#CC[C@@H](C=O)C(C)(C)C

Atoms in the order of the SMILES: C3, C15, C13, C22, C8, C4, O26, C17, C12, C16, C5

atom x y z
O1 -1.280 2.360 2.109
C2 0.466 2.051 0.576
C3 1.225 -1.182 0.107
O4 -2.978 2.273 3.424
H5 -1.419 -1.831 -2.624
C6 0.732 -2.467 -0.087
H7 1.967 -0.998 0.875
C8 -0.679 -1.653 -1.856
H9 0.778 3.066 0.791
C10 -0.224 -2.706 -1.069
H11 2.312 1.242 -0.093
C12 -0.599 1.569 1.206
H13 -1.004 0.576 1.075
H14 1.279 1.832 -1.372
H15 -0.541 0.448 -2.269
C16 1.273 1.278 -0.430
C17 -0.182 -0.370 -1.657
C18 0.774 -0.119 -0.673
H19 -0.608 -3.704 -1.222
H20 1.093 -3.281 0.525
N21 -2.388 1.617 2.663

Bonds of each atom but hydrogen, with their lengths:
O1: C12 1.380, N21 1.445
C2: H9 1.083, C12 1.328, C16 1.504
C3: C6 1.390, H7 1.084, C18 1.393
O4: N21 1.165
C6: C3 1.390, C10 1.391, H20 1.080
C8: H5 1.081, C10 1.391, C17 1.390
C10: C6 1.391, C8 1.391, H19 1.080
C12: O1 1.380, C2 1.328, H13 1.080
C16: C2 1.504, H11 1.093, H14 1.093, C18 1.503
C17: C8 1.390, H15 1.083, C18 1.395
C18: C3 1.393, C16 1.503, C17 1.395
N21: O1 1.445, O4 1.165

Double bonds: C2=C12, O4=N21
Aromatic bonds: C3:C6, C3:C18, C6:C10, C8:C10, C8:C17, C17:C18

C12=C2 E: O1 and C16 on opposite sides

SMILES: O=NO/C=C/Cc1ccccc1

Atoms in the order of the SMILES: O4, N21, O1, C12, C2, C16, C18, C3, C6, C10, C8, C17